Bonds broken and formed (computed, gas phase, 298.15 K, bond dissociation enthalpies in kJ/mol, machine-learned potential, ±2 kJ/mol):

NCc1ccc(O)cc1 + hydrogen peroxide, OO → OCc1ccc(O)cc1 + hydroxylamine, NO: ΔH -91.4 kJ/mol
  broken: C-N in NCc1ccc(O)cc1 304.6, O-O in hydrogen peroxide, OO 209.5
  formed: C-O in OCc1ccc(O)cc1 339.6, N-O in hydroxylamine, NO 265.9

Nc1ccc(C=O)cc1 + hydrogen fluoride, F → NF + benzaldehyde, O=Cc1ccccc1: ΔH 250.4 kJ/mol
  broken: N-C in Nc1ccc(C=O)cc1 444.0, F-H in hydrogen fluoride, F 570.3
  formed: N-F in NF 291.8, C-H in benzaldehyde, O=Cc1ccccc1 472.1

Nc1ccc(CC(=O)O)cc1 + bromine, BrBr → O=C(O)Cc1ccc(Br)cc1 + NBr: ΔH 67.1 kJ/mol
  broken: C-N in Nc1ccc(CC(=O)O)cc1 436.5, Br-Br in bromine, BrBr 192.5
  formed: C-Br in O=C(O)Cc1ccc(Br)cc1 344.1, N-Br in NBr 217.8

Nc1ccc(CCl)cc1 + chloromethane, CCl → chloroethane, CCCl + Nc1ccc(Cl)cc1: ΔH -4.5 kJ/mol
  broken: C-C in Nc1ccc(CCl)cc1 427.3, C-Cl in chloromethane, CCl 349.7
  formed: C-C in chloroethane, CCCl 373.0, C-Cl in Nc1ccc(Cl)cc1 408.5